Computed positions (Å), relaxed molecules. Atoms in no particular order

| atom | x (Å) | y (Å) | z (Å) |
| --- | --- | --- | --- |
| H1 | -1.78 | 0.37 | -1.82 |
| O2 | -0.82 | -1.22 | 2.30 |
| H3 | -2.34 | 0.76 | 1.90 |
| H4 | -1.18 | 1.45 | 0.74 |
| H5 | -1.29 | -1.17 | -0.99 |
| H6 | 0.49 | -1.54 | -2.73 |
| H7 | 1.25 | -2.00 | -0.16 |
| C8 | -1.31 | 1.05 | 1.75 |
| C9 | -0.99 | -0.33 | -1.60 |
| H10 | 1.34 | 1.12 | 1.72 |
| H11 | 2.91 | -0.25 | -0.34 |
| C12 | -0.40 | -0.14 | 1.94 |
| C13 | 0.07 | -0.54 | -2.63 |
| C14 | 0.40 | 0.24 | -1.37 |
| H15 | 0.00 | 0.01 | -3.55 |
| H16 | 0.49 | 1.31 | -1.52 |
| C17 | 1.06 | 0.07 | 1.64 |
| H18 | 1.66 | -0.51 | 2.34 |
| H19 | -1.04 | 1.84 | 2.45 |
| Si20 | 1.48 | -0.54 | -0.09 |

Bonds of each atom but hydrogen, with their lengths:
O2: C12 1.21
C8: H3 1.08, H4 1.09, C12 1.51, H19 1.09
C9: H1 1.08, H5 1.08, C13 1.49, C14 1.52
C12: O2 1.21, C8 1.51, C17 1.51
C13: H6 1.09, C9 1.49, C14 1.52, H15 1.07
C14: C9 1.52, C13 1.52, H16 1.08, Si20 1.85
C17: H10 1.09, C12 1.51, H18 1.09, Si20 1.88
Si20: H7 1.48, H11 1.48, C14 1.85, C17 1.88

Double bond: O2=C12

SMILES: CC(=O)C[SiH2]C1CC1

Atoms in the order of the SMILES: C8, C12, O2, C17, Si20, C14, C9, C13

---

| atom | x (Å) | y (Å) | z (Å) |
| --- | --- | --- | --- |
| O1 | 1.50 | -1.45 | 0.06 |
| H2 | 3.34 | -0.25 | 1.57 |
| H3 | -2.49 | 0.22 | -0.53 |
| H4 | -1.48 | 3.18 | -2.53 |
| C5 | 0.79 | -0.48 | 0.27 |
| H6 | 0.22 | -2.82 | 0.84 |
| C7 | -0.69 | -0.51 | 0.14 |
| N8 | -0.72 | -2.71 | 1.16 |
| H9 | 3.52 | 0.34 | -0.09 |
| O10 | -2.67 | -1.58 | 0.91 |
| C11 | -1.46 | -1.65 | 0.76 |
| S12 | 1.44 | 1.04 | 0.87 |
| C13 | -1.82 | 2.34 | -1.94 |
| H14 | -1.23 | -3.51 | 1.49 |
| C15 | 3.18 | 0.59 | 0.90 |
| C16 | -1.42 | 0.39 | -0.55 |
| H17 | -2.89 | 2.19 | -1.85 |
| H18 | 0.11 | 1.69 | -1.43 |
| H19 | 3.72 | 1.47 | 1.27 |
| C20 | -0.95 | 1.52 | -1.33 |

Bonds of each atom but hydrogen, with their lengths:
O1: C5 1.22
C5: O1 1.22, C7 1.49, S12 1.76
C7: C5 1.49, C11 1.51, C16 1.35
N8: H6 1.00, C11 1.35, H14 1.00
O10: C11 1.22
C11: C7 1.51, N8 1.35, O10 1.22
S12: C5 1.76, C15 1.80
C13: H4 1.08, H17 1.08, C20 1.34
C15: H2 1.09, H9 1.08, S12 1.80, H19 1.10
C16: H3 1.08, C7 1.35, C20 1.45
C20: C13 1.34, C16 1.45, H18 1.08

Double bonds: O1=C5, C7=C16, O10=C11, C13=C20

C16=C7 Z: C20 and C5 on the same side

SMILES: C=C/C=C(/C(N)=O)C(=O)SC

Atoms in the order of the SMILES: C13, C20, C16, C7, C11, N8, O10, C5, O1, S12, C15

---

| atom | x (Å) | y (Å) | z (Å) |
| --- | --- | --- | --- |
| C1 | -2.54 | 0.08 | -0.37 |
| H2 | -1.28 | 1.51 | 0.51 |
| F3 | 0.66 | 2.27 | 1.79 |
| F4 | 2.67 | 1.52 | 1.96 |
| H5 | 1.34 | -0.39 | -2.22 |
| H6 | -0.60 | -1.61 | -1.38 |
| C7 | 0.20 | -1.44 | -0.65 |
| H8 | 3.09 | 0.33 | -0.24 |
| C9 | 1.51 | -0.95 | -1.29 |
| H10 | -4.21 | 0.50 | -1.09 |
| O11 | -3.35 | 0.94 | -1.02 |
| H12 | -0.62 | -0.82 | 1.28 |
| C13 | 1.16 | 0.26 | 0.68 |
| H14 | 0.38 | -2.38 | -0.14 |
| C15 | -0.19 | -0.37 | 0.39 |
| O16 | -2.91 | -1.01 | 0.00 |
| H17 | 2.18 | -1.77 | -1.54 |
| C18 | 1.40 | 1.14 | 1.85 |
| H19 | -0.82 | 1.07 | -1.11 |
| F20 | 1.06 | 0.53 | 3.00 |
| C21 | -1.17 | 0.66 | -0.16 |
| C22 | 2.08 | -0.05 | -0.24 |

Bonds of each atom but hydrogen, with their lengths:
C1: O11 1.35, O16 1.21, C21 1.50
F3: C18 1.35
F4: C18 1.33
C7: H6 1.10, C9 1.54, H14 1.08, C15 1.54
C9: H5 1.10, C7 1.54, H17 1.09, C22 1.50
O11: C1 1.35, H10 0.97
C13: C15 1.52, C18 1.48, C22 1.34
C15: C7 1.54, H12 1.09, C13 1.52, C21 1.52
O16: C1 1.21
C18: F3 1.35, F4 1.33, C13 1.48, F20 1.35
F20: C18 1.35
C21: C1 1.50, H2 1.09, C15 1.52, H19 1.09
C22: H8 1.08, C9 1.50, C13 1.34

Double bonds: C1=O16, C13=C22

SMILES: O=C(O)C[C@H]1CCC=C1C(F)(F)F

Atoms in the order of the SMILES: O16, C1, O11, C21, C15, C7, C9, C22, C13, C18, F20, F4, F3